One bond to hydrogen stretched or pressed, computed positions (nm) and forces (kJ/mol/nm, ±9). Atoms in the order of the SMILES, hydrogens last

molecule	bond	relaxed length (nm)	length (nm)	force on H, away from its neighbour (kJ/mol/nm)	energy above the relaxed shape (kJ/mol)
C=C[C@@H](OC)O/C=C\OC	C1–H12	0.1081	0.0951	6475	36.8
N#CC[C@@H]1C(=O)N[C@@H]1c1ccc(C#N)cc1	C11–H23	0.1079	0.0994	3786	15.1

C=C[C@@H](OC)O/C=C\OC:

atom x y z Fx Fy Fz
C1 -0.0313 0.0938 -0.3113 -6026 -209 1567
C2 -0.0743 0.0129 -0.2150 -134 -18 39
C3 0.0137 -0.0799 -0.1366 -51 22 -24
O4 0.1469 -0.0523 -0.1643 15 2 -1
C5 0.2351 -0.1476 -0.1069 19 10 -35
O6 -0.0148 -0.0723 0.0024 -2 -12 7
C7 0.0055 0.0514 0.0571 -11 7 20
C8 -0.0376 0.0813 0.1796 2 10 0
O9 -0.1038 -0.0081 0.2578 4 1 -10
C10 -0.1726 0.0525 0.3654 19 18 -2
H11 -0.1001 0.1579 -0.3644 -75 -23 34
H12 0.0607 0.0971 -0.3350 6263 232 -1625
H13 -0.1789 0.0089 -0.1875 -2 -17 16
H14 -0.0093 -0.1842 -0.1603 2 -2 1
H15 0.3351 -0.1212 -0.1399 -9 -2 8
H16 0.2301 -0.1452 0.0018 -5 6 10
H17 0.2106 -0.2482 -0.1417 1 -2 1
H18 0.0617 0.1232 -0.0007 10 6 -6
H19 -0.0170 0.1790 0.2216 -1 -12 -4
H20 -0.2194 -0.0274 0.4219 -7 -15 10
H21 -0.2494 0.1210 0.3289 0 -1 12
H22 -0.1036 0.1070 0.4303 -13 -1 -15

N#CC[C@@H]1C(=O)N[C@@H]1c1ccc(C#N)cc1:

atom x y z Fx Fy Fz
N1 0.1319 -0.2783 0.1468 -24 40 12
C2 0.0856 -0.1787 0.1829 24 -46 -13
C3 0.0322 -0.0494 0.2256 21 -12 31
C4 0.1226 0.0643 0.1811 -6 19 1
C5 0.0718 0.2060 0.2132 14 -7 10
O6 0.0428 0.2654 0.3133 -6 -4 -4
N7 0.0722 0.2397 0.0806 7 -21 -14
C8 0.1191 0.1104 0.0311 -11 24 24
C9 0.0256 0.0373 -0.0610 37 -1 -2
C10 0.0738 -0.0719 -0.1333 -68 74 37
C11 -0.0106 -0.1450 -0.2155 -1286 2862 1851
C12 -0.1449 -0.1084 -0.2266 15 98 76
C13 -0.2327 -0.1830 -0.3119 -33 -44 -35
N14 -0.3037 -0.2433 -0.3809 31 34 30
C15 -0.1939 0.0009 -0.1550 -17 -37 -28
C16 -0.1086 0.0730 -0.0725 6 -28 -17
H17 0.0244 -0.0484 0.3344 1 7 -19
H18 -0.0682 -0.0377 0.1851 -19 1 -7
H19 0.2241 0.0494 0.2173 -1 -1 -4
H20 0.0583 0.3282 0.0346 -1 8 -5
H21 0.2188 0.1146 -0.0127 -5 -3 -1
H22 0.1775 -0.1009 -0.1243 16 -8 0
H23 0.0236 -0.2232 -0.2664 1309 -2979 -1935
H24 -0.2978 0.0287 -0.1643 1 7 2
H25 -0.1466 0.1576 -0.0170 -5 19 12